**Heats of reaction, calculated (isolated molecules, 298.15 K, from a machine-learned potential, ±3 kJ/mol)**

reaction: type, reaction enthalpy (kJ/mol)
- C[Si](C)(C)COCOCC(=O)O + ClCl (chlorine) → C[Si](C)(CCl)COCOCC(=O)O + Cl (hydrogen chloride): chlorination of a saturated carbon, -107
- C[Si](C)(C)COCOCC(=O)O + C (methane) → CCOCOC[Si](C)(C)C + O=CO (formic acid): exchange of groups with methane, 26
- C[Si](C)(C)COCOCC(=O)O → COCOC[Si](C)(C)C + O=C=O (carbon dioxide): loss of carbon dioxide, -30
- C[Si](C)(C)COCOCC(=O)O + ClCl (chlorine) → C[Si](C)(C)C(Cl)OCOCC(=O)O + Cl (hydrogen chloride): chlorination of a saturated carbon, -135
- C[Si](C)(C)COCOCC(=O)O + C (methane) → CC(=O)O (acetic acid) + COCOC[Si](C)(C)C: exchange of groups with methane, 8
- C[Si](C)(C)COCOCC(=O)O + CO (methanol) → COC(=O)COCOC[Si](C)(C)C + O (water): esterification with methanol, -24
- C[Si](C)(C)COCOCC(=O)O + CN (methylamine) → CNC(=O)COCOC[Si](C)(C)C + O (water): condensation of the acid with methylamine, -37